**Bond dissociation enthalpies of N#CC1CCCN1, calculated (gas phase, 298.15 K, machine-learned potential, ±0.4 kcal/mol)**

| bond | radicals formed | bond dissociation enthalpy (kcal/mol) |
| --- | --- | --- |
| C-C | [C]#N + [CH]1CCCN1 | 111.7 |
| C-H | N#C[C]1CCCN1 + [H] (hydrogen atom) | 80.8 |
| C-H | N#CC1[CH]CCN1 + [H] (hydrogen atom) | 98.8 |
| C-H | N#CC1C[CH]CN1 + [H] (hydrogen atom) | 97.8 |
| C-H | N#CC1CC[CH]N1 + [H] (hydrogen atom) | 92.0 |
| N-H | N#CC1CCC[N]1 + [H] (hydrogen atom) | 95.3 |